## Dog cut from diamond, C43H52, heated, 1.5 ps at each temperature, computed

temperature (K): 300, 700, 1100, 1600, 2200
bonds left from before heating: 100%, 100%, 100%, 100%, 100%
pieces: 1, 1, 1, 1, 1
outcome: holds its shape, holds its shape, holds its shape, holds its shape, holds its shape

## Skateboard cut from silver chloride, Ag18Cl18

Root-mean-square spreads of the atoms along three axes (Å): as cut 5.3 × 3.6 × 1.3, relaxed 3.1 × 2.8 × 1.7

Energy released: 15.3 eV, ±2%

As cut (Å):
Ag -8.11 -5.40 -2.71
Cl -8.11 -2.68 -2.71
Ag -8.12 -2.68 0.00
Cl -8.11 -0.00 0.03
Cl -8.09 2.68 -2.70
Ag -8.12 5.40 -2.71
Cl -5.42 -5.43 -2.71
Ag -5.40 -5.41 -0.02
Ag -5.39 -2.69 -2.69
Cl -5.41 -2.69 -0.01
Cl -5.37 0.01 -2.69
Ag -5.37 0.01 -0.02
Ag -5.42 2.68 -2.72
Cl -5.42 2.69 -0.03
Cl -5.37 5.41 -2.67
Ag -5.41 5.42 -0.03
Ag -2.68 -2.71 0.01
Cl -2.71 -0.03 0.01
Cl 0.02 -2.67 -0.01
Ag -0.02 0.03 0.03
Ag 2.75 -5.39 -2.72
Cl 2.70 -2.64 -2.70
Ag 2.70 -2.71 -0.01
Cl 2.73 0.02 0.02
Cl 2.71 2.71 -2.70
Ag 2.67 5.40 -2.71
Cl 5.40 -5.40 -2.68
Ag 5.44 -5.39 -0.02
Ag 5.42 -2.72 -2.69
Cl 5.39 -2.68 -0.03
Cl 5.42 -0.00 -2.72
Ag 5.41 0.03 0.00
Ag 5.39 2.69 -2.71
Cl 5.40 2.72 0.05
Cl 5.39 5.42 -2.68
Ag 5.40 5.39 0.03

Relaxed (Å):
Ag -2.68 -3.85 -3.49
Cl -4.53 -2.36 -4.05
Ag -4.04 -0.05 -3.22
Cl -6.00 -0.34 -1.01
Cl -5.28 2.16 -4.07
Ag -3.52 3.63 -3.41
Cl -1.56 -5.84 -2.64
Ag -2.70 -4.87 -0.77
Ag -4.63 -2.52 -1.53
Cl -4.15 -3.59 0.63
Cl -2.46 1.27 -1.71
Ag -4.25 0.25 0.63
Ag -5.42 2.24 -1.56
Cl -4.87 2.98 0.74
Cl -1.95 5.13 -2.41
Ag -3.06 3.99 -0.51
Ag -1.91 -1.96 0.23
Cl -2.45 -0.41 2.16
Cl -0.19 -3.99 0.69
Ag -1.11 1.01 0.59
Ag 0.54 -4.23 -1.72
Cl -1.15 -1.93 -2.23
Ag 1.71 -2.46 0.43
Cl 1.25 0.10 0.06
Cl -0.37 3.54 0.58
Ag -0.32 3.02 -1.99
Cl 2.14 -4.41 -3.52
Ag 3.30 -3.04 -1.96
Ag 0.95 -0.67 -2.68
Cl 4.21 -2.28 0.20
Cl 3.42 -0.56 -3.16
Ag 4.04 0.08 -0.60
Ag 1.88 2.88 0.03
Cl 4.16 2.61 -0.76
Cl 0.61 1.84 -3.93
Ag 2.66 1.99 -2.64

## Stick-man cut from potassium bromide, K14Br14

Root-mean-square spreads of the atoms along three axes (Å): as cut 7.1 × 3.9 × 0.8, relaxed 4.0 × 2.9 × 1.6

Energy released: 12.6 eV, ±2%

As cut (Å):
K (-9.59, 0.03, 3.21); Br (-9.58, -0.02, 6.42); K (-6.42, -0.04, -6.36); Br (-6.41, 0.02, 3.17); K (-6.43, -0.02, 6.40); Br (-3.19, -0.01, -6.36); K (-3.18, -0.01, -3.22); Br (-3.19, -0.03, 0.00); K (-3.20, -0.05, 3.22); Br (-3.21, -0.01, 6.39); K (-3.20, -0.02, 9.60); Br (-3.19, 0.01, 12.81); K (-3.26, 3.19, 12.84); K (0.00, 0.01, -6.40); Br (-0.01, -0.00, -3.23); K (0.02, 0.01, 0.03); Br (0.02, -0.03, 3.19); K (-0.00, 0.02, 6.41); Br (0.01, 0.02, 9.58); K (0.04, 0.00, 12.80); Br (-0.05, -0.00, 16.00); Br (-0.01, 3.22, 12.80); K (3.20, 0.01, -9.64); Br (3.20, -0.01, -6.37); K (3.19, 0.03, -3.18); Br (3.19, 0.04, 6.39); K (3.19, 0.03, 9.59); Br (6.40, -0.01, 9.60)

Relaxed (Å):
K -8.19 -0.44 4.20
Br -6.83 -2.84 5.54
K -5.91 -1.17 -1.49
Br -7.29 -0.87 1.27
K -4.53 -1.21 6.89
Br -4.67 1.61 -1.81
K -4.83 1.31 1.34
Br -3.37 -1.75 0.27
K -4.93 -2.31 3.05
Br -5.38 0.94 4.51
K -2.27 1.39 4.94
Br -2.23 0.59 8.05
K -0.99 3.42 8.36
K -1.74 0.76 -1.15
Br -1.67 1.73 1.91
K -0.73 -1.52 1.98
Br -2.20 -1.86 4.76
K 0.40 -0.91 6.61
Br 3.26 -0.43 8.00
K 2.90 2.63 8.26
Br 1.31 4.68 9.80
Br 0.78 2.28 5.74
K 3.75 -1.10 1.01
Br 1.15 -0.15 -0.27
K 1.51 1.76 2.56
Br 1.97 -1.46 3.66
K 4.36 -0.12 5.17
Br 4.71 1.41 2.51